Computed conformers (gas phase, atoms numbered as in the SMILES, hydrogens last, machine-learned potential, ±0.4 kJ/mol)

OCCc1cc2ccnc(CN[C@H]3CCNC3)c2[nH]1

{"conformer": "1", "shape": "H20-O1-C2-C3 -54°; O1-C2-C3-C4 63°; C2-C3-C4-C5 -92°; N9-C10-C11-N12 -148°; C10-C11-N12-C13 72°; hydrogen bond N19-H···N12 2.23 Å", "energy_above_the_lowest_kj_per_mol": 0.0}
{"conformer": "2", "shape": "H20-O1-C2-C3 -57°; O1-C2-C3-C4 63°; C2-C3-C4-C5 25°; N9-C10-C11-N12 -144°; C10-C11-N12-C13 -176°; hydrogen bond N19-H···N12 2.27 Å", "energy_above_the_lowest_kj_per_mol": 3.2}
{"conformer": "3", "shape": "H20-O1-C2-C3 -175°; O1-C2-C3-C4 68°; C2-C3-C4-C5 124°; N9-C10-C11-N12 -143°; C10-C11-N12-C13 -174°; hydrogen bond N19-H···O1 2.26 Å", "energy_above_the_lowest_kj_per_mol": 3.6}
{"conformer": "4", "shape": "H20-O1-C2-C3 -61°; O1-C2-C3-C4 60°; C2-C3-C4-C5 41°; N9-C10-C11-N12 -140°; C10-C11-N12-C13 -177°", "energy_above_the_lowest_kj_per_mol": 3.8}
{"conformer": "5", "shape": "H20-O1-C2-C3 58°; O1-C2-C3-C4 -62°; C2-C3-C4-C5 -26°; N9-C10-C11-N12 144°; C10-C11-N12-C13 177°; hydrogen bond N19-H···N12 2.27 Å", "energy_above_the_lowest_kj_per_mol": 5.6}

OCCc1cc2ccnnc2c(O[C@H](Cl)COc2ccccc2)n1

{"conformer": "1", "shape": "H25-O1-C2-C3 -84°; O1-C2-C3-C4 56°; C2-C3-C4-C5 -151°; C11-C12-O13-C14 176°; C12-O13-C14-Cl15 -75°", "energy_above_the_lowest_kj_per_mol": 0.0}
{"conformer": "2", "shape": "H25-O1-C2-C3 41°; O1-C2-C3-C4 -71°; C2-C3-C4-C5 -121°; C11-C12-O13-C14 -171°; C12-O13-C14-Cl15 -144°; hydrogen bond O1-H···N24 2.06 Å", "energy_above_the_lowest_kj_per_mol": 0.4}
{"conformer": "3", "shape": "H25-O1-C2-C3 -57°; O1-C2-C3-C4 76°; C2-C3-C4-C5 150°; C11-C12-O13-C14 -171°; C12-O13-C14-Cl15 -126°; hydrogen bond O1-H···N24 2.13 Å", "energy_above_the_lowest_kj_per_mol": 1.9}
{"conformer": "4", "shape": "H25-O1-C2-C3 175°; O1-C2-C3-C4 -65°; C2-C3-C4-C5 114°; C11-C12-O13-C14 179°; C12-O13-C14-Cl15 -83°", "energy_above_the_lowest_kj_per_mol": 3.9}
{"conformer": "5", "shape": "H25-O1-C2-C3 53°; O1-C2-C3-C4 -77°; C2-C3-C4-C5 -143°; C11-C12-O13-C14 158°; C12-O13-C14-Cl15 76°; hydrogen bond O1-H···N24 2.14 Å", "energy_above_the_lowest_kj_per_mol": 10.2}